**Tautomeric equilibria, calculated (gas phase, 298.15 K, machine-learned potential, ±2 kJ/mol)**

tautomer A: tautomer B, ΔH (A to B) (kJ/mol), ΔG (A to B) (kJ/mol)
CC(=O)CC1NC1NC(C)=O: CC(=O)CC1NC1N=C(C)O, 37, 38
CC(=O)CC1NC1NC(C)=O: C=C(O)NC1NC1C=C(C)O, 134, 137
CC(=O)CC1NC1NC(C)=O: CC(=O)NC1NC1C=C(C)O, 16, 18
CC(=O)CC1NC1NC(C)=O: CC(O)=CC1NC1N=C(C)O, 72, 76
CC(=O)NC1NC1C: CC(O)=NC1NC1C, 30, 36
CC(=O)NC1NC1C: C=C(O)NC1NC1C, 98, 102